## Electron affinities of radicals, calculated (isolated molecules, 298.15 K, ±0.6 kcal/mol)

radical: anion | electron affinity (kcal/mol)
Fc1ccc2c(c1)[N]C(c1ccccc1)=N2: Fc1ccc2nc(-c3ccccc3)[n-]c2c1 | 75.9
CN(C)C1CCC(C[NH])C1: CN(C)C1CCC(C[NH-])C1 | 19.5
C=CCC([O])=CC(=O)OC: C=CCC([O-])=CC(=O)OC | 67.0
O=C([N]C(O)CO)c1ccccc1: O=C([N-]C(O)CO)c1ccccc1 | 79.7
[O]C(CO)NC(=O)c1ccccc1: O=C(NC([O-])CO)c1ccccc1 | 70.8